Calculated conformers of C=C(C)[C@H]1CC[C@H](c2ccncc2)C1=O (gas phase, atoms numbered as in the SMILES, hydrogens last, ±0.004 eV):

conformer,shape,relative energy (eV)
1,C1-C2-C4-C5 117°; C6-C7-C8-C9 3°,0.000
2,C1-C2-C4-C5 -10°; C6-C7-C8-C9 -8°,0.021
3,C1-C2-C4-C5 -117°; C6-C7-C8-C9 178°,0.043
4,C1-C2-C4-C5 -119°; C6-C7-C8-C9 -73°,0.043
5,C1-C2-C4-C5 126°; C6-C7-C8-C9 -4°,0.067